## Heats of reaction, computed (gas phase, 298.15 K, ±0.03 eV)

reaction                                                                                         reaction enthalpy (eV)  ΔG (eV)
CC(=O)Oc1ccnc(O)c1 + nitric acid, O[N+](=O)[O-] → CC(=O)Oc1cc(O)nc([N+](=O)[O-])c1 + water, O    -1.201                  -1.139
CC(C)(C)c1ccnc(O)c1 + nitric acid, O[N+](=O)[O-] → CC(C)(C)c1cc(O)nc([N+](=O)[O-])c1 + water, O  -1.270                  -1.209